**Conformers of O[C@H](c1ccccc1)c1cccc2c1[C@H](Cc1cscn1)C2 (calculated, gas phase, atoms numbered as in the SMILES, hydrogens last, machine-learned potential, ±0.004 eV)**

{"conformer": "1", "shape": "H23-O1-C2-C3 150°; O1-C2-C3-C4 -9°; O1-C2-C9-C10 -130°; C14-C15-C16-C17 -43°; C15-C16-C17-C18 -99°; hydrogen bond O1-H···N21 1.92 Å", "relative_energy_ev": 0.000}
{"conformer": "2", "shape": "H23-O1-C2-C3 134°; O1-C2-C3-C4 175°; O1-C2-C9-C10 -119°; C14-C15-C16-C17 -45°; C15-C16-C17-C18 -101°; hydrogen bond O1-H···N21 1.92 Å", "relative_energy_ev": 0.001}
{"conformer": "3", "shape": "H23-O1-C2-C3 153°; O1-C2-C3-C4 -19°; O1-C2-C9-C10 -132°; C14-C15-C16-C17 -43°; C15-C16-C17-C18 -100°; hydrogen bond O1-H···N21 1.93 Å", "relative_energy_ev": 0.002}
{"conformer": "4", "shape": "H23-O1-C2-C3 68°; O1-C2-C3-C4 -166°; O1-C2-C9-C10 -93°; C14-C15-C16-C17 83°; C15-C16-C17-C18 95°; hydrogen bond O1-H···N21 1.94 Å", "relative_energy_ev": 0.101}
{"conformer": "5", "shape": "H23-O1-C2-C3 -64°; O1-C2-C3-C4 174°; O1-C2-C9-C10 -105°; C14-C15-C16-C17 -52°; C15-C16-C17-C18 84°", "relative_energy_ev": 0.172}